Conformers (calculated, gas phase, atoms numbered as in the SMILES, hydrogens last, ±0.4 kJ/mol)

**NC(=O)NC(=O)NCCO**

conformer: shape, relative energy (kJ/mol)
1: H11-N1-C2-O3 157°; N1-C2-N4-C5 -179°; C2-N4-C5-O6 -180°; N4-C5-N7-C8 -174°; C5-N7-C8-C9 -69°; hydrogen bond N7-H···O3 1.88 Å; hydrogen bond O10-H···O6 1.88 Å, 0.00
2: H11-N1-C2-O3 3°; N1-C2-N4-C5 3°; C2-N4-C5-O6 0°; N4-C5-N7-C8 172°; C5-N7-C8-C9 159°; hydrogen bond N1-H···O6 1.91 Å, 4.41
3: H11-N1-C2-O3 -168°; N1-C2-N4-C5 -10°; C2-N4-C5-O6 -2°; N4-C5-N7-C8 -26°; C5-N7-C8-C9 98°; hydrogen bond N1-H···O6 1.90 Å; hydrogen bond N4-H···O10 1.95 Å, 6.89
4: H11-N1-C2-O3 157°; N1-C2-N4-C5 -178°; C2-N4-C5-O6 -180°; N4-C5-N7-C8 -176°; C5-N7-C8-C9 81°; hydrogen bond N7-H···O3 1.92 Å, 8.58

**C#CC[C@@H]1COC(=O)[C@H]1c1ccc(Cl)cc1**

1: C2-C3-C4-C5 62°; C7-C9-C10-C11 -144°, 0.00
2: C2-C3-C4-C5 -61°; C7-C9-C10-C11 45°, 3.79
3: C2-C3-C4-C5 177°; C7-C9-C10-C11 -167°, 6.31
4: C2-C3-C4-C5 -66°; C7-C9-C10-C11 15°, 7.62
5: C2-C3-C4-C5 -174°; C7-C9-C10-C11 53°, 8.81